# Reaction enthalpies from bond strengths (computed, isolated molecules, 298.15 K, bond dissociation enthalpies in kJ/mol, machine-learned potential, ±2 kJ/mol)

C=CC(C)(C)CC(C)=O + F (hydrogen fluoride) -> CC(=O)CF + C=CC(C)C; broken C-C in C=CC(C)(C)CC(C)=O 276, F-H in F (hydrogen fluoride) 570; formed C-F in CC(=O)CF 438, C-H in C=CC(C)C 347; ΔH 846 - 785 = 61 kJ/mol

C=CC(C)(C)CC(N)=O + Br (hydrogen bromide) -> NC(=O)CBr + C=CC(C)C; broken C-C in C=CC(C)(C)CC(N)=O 290, Br-H in Br (hydrogen bromide) 365; formed C-Br in NC(=O)CBr 277, C-H in C=CC(C)C 347; ΔH 655 - 624 = 31 kJ/mol

C=CC(C)(C)CC1CC1 + Br (hydrogen bromide) -> C=CC(C)(C)CBr + C1CC1 (cyclopropane); broken C-C in C=CC(C)(C)CC1CC1 414, Br-H in Br (hydrogen bromide) 365; formed C-Br in C=CC(C)(C)CBr 301, C-H in C1CC1 (cyclopropane) 455; ΔH 779 - 756 = 23 kJ/mol

C=CC(C)(C)CCl + OO (hydrogen peroxide) -> O (water) + C=CC(C)(C)C(O)Cl; broken H-C in C=CC(C)(C)CCl 411, O-O in OO (hydrogen peroxide) 210; formed H-O in O (water) 496, C-O in C=CC(C)(C)C(O)Cl 407; ΔH 621 - 903 = -282 kJ/mol

C=CC(C)(C)CF + O (water) -> C=CO (vinyl alcohol) + CC(C)CF; broken C-C in C=CC(C)(C)CF 409, O-H in O (water) 496; formed C-O in C=CO (vinyl alcohol) 459, C-H in CC(C)CF 406; ΔH 905 - 865 = 40 kJ/mol